Distorted molecules: calculated positions (Å) and forces (kcal/mol/Å, ±0.2); atoms in the order of the SMILES, hydrogens last

O=C1OC[C@H](c2ccncc2)[C@H]1CCl

Energy above the relaxed shape: 8.9 kcal/mol

atom	x (Å)	y (Å)	z (Å)	Fx (kcal/mol/Å)	Fy (kcal/mol/Å)	Fz (kcal/mol/Å)
O1	-1.311	-0.414	-3.697	10.2	5.0	25.1
C2	-1.281	-0.335	-2.492	-17.6	-9.4	-30.4
O3	-2.412	-0.468	-1.759	11.6	0.0	9.2
C4	-2.089	-0.299	-0.363	-0.8	22.6	-3.3
C5	-0.576	-0.571	-0.220	-16.9	-3.7	-2.3
C6	0.105	0.079	0.936	-2.9	24.5	6.7
C7	0.012	1.466	1.166	4.8	-2.4	26.9
C8	0.684	2.001	2.329	-47.7	-35.2	-88.0
N9	1.390	1.261	3.099	36.9	0.2	57.1
C10	1.496	-0.036	2.895	-8.2	-15.8	-19.8
C11	0.872	-0.667	1.832	0.8	0.6	-2.8
C12	-0.108	-0.105	-1.569	26.0	27.5	-19.4
C13	1.182	-0.712	-2.095	-12.3	14.7	-40.5
Cl14	1.101	-2.466	-2.080	4.7	-11.6	0.1
H15	-2.720	-0.957	0.186	-6.8	-13.1	10.0
H16	-2.363	0.739	-0.097	6.8	-9.3	0.1
H17	-0.421	-1.650	-0.176	-1.7	-0.4	2.0
H18	-0.636	2.117	0.566	10.7	-7.1	4.1
H19	0.575	3.019	2.490	1.7	41.5	15.4
H20	2.089	-0.626	3.567	5.0	1.4	7.7
H21	0.997	-1.728	1.692	-1.2	-3.9	-0.8
H22	0.077	1.006	-1.565	-6.9	-18.3	1.9
H23	1.371	-0.393	-3.155	-11.7	-8.4	21.2
H24	2.029	-0.372	-1.557	15.8	0.7	19.8

CN(/C=C\Oc1ccccc1)C[C@H]1CO1

Energy above the relaxed shape: 187.4 kcal/mol

atom	x (Å)	y (Å)	z (Å)	Fx (kcal/mol/Å)	Fy (kcal/mol/Å)	Fz (kcal/mol/Å)
C1	1.768	-2.268	2.368	-29.3	-36.6	128.2
N2	1.758	-1.314	1.421	18.5	100.7	5.7
C3	1.779	-1.576	0.136	-93.5	228.5	-102.3
C4	1.372	-0.733	-1.058	35.3	-3.2	183.6
O5	1.123	0.660	-0.979	-41.4	-40.5	-5.0
C6	-0.234	1.005	-1.441	120.7	-215.4	30.9
C7	-1.095	0.056	-1.913	-39.0	-22.4	-23.3
C8	-2.260	0.486	-2.524	56.1	-169.3	35.7
C9	-2.538	1.695	-2.675	-3.1	201.1	-5.9
C10	-1.664	2.674	-2.299	77.4	60.4	84.5
C11	-0.384	2.217	-1.519	-195.6	193.4	-111.0
C12	1.599	0.003	1.906	-113.9	47.7	-79.7
C13	0.033	0.330	2.049	-21.6	104.0	34.9
C14	-1.135	-0.309	1.462	374.7	-228.3	61.2
O15	-0.883	-0.420	2.920	24.6	-0.9	-39.3
H16	2.187	-3.061	1.862	32.2	-57.4	3.9
H17	0.765	-2.601	2.758	7.4	7.4	-18.5
H18	2.200	-1.941	3.458	0.0	-16.4	-67.9
H19	2.058	-2.412	-0.155	54.5	-182.9	-53.0
H20	1.417	-1.150	-1.966	8.1	-32.3	-74.3
H21	-0.989	-1.000	-1.950	19.0	-12.6	12.7
H22	-2.978	-0.181	-2.861	-20.0	-39.6	-10.1
H23	-3.438	2.007	-3.019	-60.2	17.4	-31.7
H24	-1.862	3.867	-2.239	6.4	-73.7	-13.6
H25	0.232	2.942	-1.285	73.3	71.8	32.3
H26	1.946	0.166	2.845	36.3	2.8	60.0
H27	1.848	0.853	1.197	10.5	-34.1	15.0
H28	-0.163	1.596	2.244	19.7	-81.8	-11.5
H29	-1.898	0.012	1.269	-334.0	161.1	-88.5
H30	-0.824	-1.284	0.776	-23.2	51.0	47.1

C#C[C@H]1N[C@H]1[C@H]1CO1

Energy above the relaxed shape: 187.9 kcal/mol

atom	x (Å)	y (Å)	z (Å)	Fx (kcal/mol/Å)	Fy (kcal/mol/Å)	Fz (kcal/mol/Å)
C1	-1.239	1.542	-1.940	40.6	430.2	-286.4
C2	-1.323	0.670	-1.333	-43.2	-429.2	318.4
C3	-1.444	-0.587	-0.438	-62.9	103.8	-65.8
N4	-0.370	-1.409	-0.535	67.7	-55.2	-14.8
C5	-0.615	-0.624	0.863	106.5	157.3	-266.4
C6	0.502	0.374	1.028	110.3	-75.6	-39.6
C7	2.009	-0.233	1.147	-121.2	674.2	51.1
O8	1.486	0.785	-0.118	-32.7	-81.5	81.1
H9	-1.145	2.505	-2.442	-2.0	-25.4	6.0
H10	-2.578	-0.875	-0.665	55.5	-8.1	31.3
H11	0.457	-1.147	-1.273	-60.2	1.4	69.1
H12	-0.978	-1.266	1.382	-76.5	-164.5	171.4
H13	0.326	1.149	1.637	-13.3	66.7	44.9
H14	2.121	-1.020	1.077	78.9	-550.6	-75.8
H15	2.812	0.457	1.684	-47.5	-43.6	-24.4

C=CCOC/C=C/CC#N

Energy above the relaxed shape: 38.2 kcal/mol

atom	x (Å)	y (Å)	z (Å)	Fx (kcal/mol/Å)	Fy (kcal/mol/Å)	Fz (kcal/mol/Å)
C1	1.781	0.486	-3.383	-0.6	-0.3	-0.3
C2	1.907	-0.179	-2.236	0.5	0.7	-0.1
C3	0.934	-1.214	-1.765	-0.1	-0.9	0.1
O4	0.420	-0.932	-0.474	0.0	-0.1	0.4
C5	-0.451	0.175	-0.475	5.0	6.2	0.1
C6	-0.963	0.433	0.901	8.0	1.3	-17.1
C7	-0.635	-0.291	1.966	-15.8	-6.4	-56.4
C8	-1.390	-0.094	3.159	131.4	13.2	114.2
C9	-2.044	1.102	3.457	-43.4	18.7	-20.1
N10	-2.755	2.012	3.504	1.5	12.2	8.4
H11	2.514	1.213	-3.700	0.0	-0.1	0.1
H12	0.938	0.310	-4.040	0.4	0.1	0.3
H13	2.750	0.013	-1.583	-0.2	-0.2	0.0
H14	1.428	-2.181	-1.670	-0.2	0.4	0.0
H15	0.115	-1.316	-2.487	0.2	0.1	0.2
H16	-1.295	-0.013	-1.153	-0.4	0.2	1.1
H17	0.060	1.070	-0.848	0.4	-0.5	-1.7
H18	-1.641	1.274	0.997	-2.5	-3.0	-0.7
H19	0.041	-1.127	1.855	-2.1	0.5	5.8
H20	-0.302	0.130	4.041	-56.0	-11.7	-40.3
H21	-1.665	-0.923	3.735	-26.3	-30.4	6.2

C#CCC(=C)CO/C=C\c1ccccc1

Energy above the relaxed shape: 50.8 kcal/mol

atom	x (Å)	y (Å)	z (Å)	Fx (kcal/mol/Å)	Fy (kcal/mol/Å)	Fz (kcal/mol/Å)
C1	-0.044	2.001	3.028	2.0	22.1	4.4
C2	-0.602	1.056	2.500	39.7	65.7	26.6
C3	-1.130	-0.062	1.849	-89.2	-49.6	120.8
C4	-0.468	-1.321	2.227	39.2	-76.3	17.9
C5	-1.056	-2.445	2.745	-6.8	34.6	-4.2
C6	1.083	-1.375	1.960	-79.8	-78.9	-8.2
O7	1.345	-0.919	0.689	27.9	32.3	11.4
C8	0.950	-1.707	-0.267	-45.5	-29.6	-117.2
C9	0.513	-1.223	-1.537	20.8	-105.8	68.3
C10	0.296	0.089	-1.972	7.7	24.4	7.1
C11	-0.205	0.295	-3.213	-28.3	-32.8	-61.8
C12	-0.442	1.541	-3.732	-29.9	-39.0	-67.4
C13	-0.097	2.617	-3.060	0.5	153.1	56.5
C14	0.399	2.571	-1.767	20.0	-81.4	37.1
C15	0.571	1.220	-1.244	40.4	69.7	57.2
H16	0.376	2.952	3.446	-16.1	-40.7	-14.7
H17	-1.172	-0.007	0.882	3.0	18.1	-132.4
H18	-2.264	-0.160	2.153	43.5	3.2	-10.0
H19	-0.512	-3.379	2.997	-8.1	20.8	-8.2
H20	-2.135	-2.382	2.991	18.2	-7.1	-3.5
H21	1.492	-0.762	2.644	44.7	47.7	47.5
H22	1.406	-2.455	2.098	-3.0	28.0	-2.7
H23	0.912	-2.840	-0.125	6.6	38.3	3.7
H24	0.264	-2.071	-2.247	7.5	28.4	20.6
H25	-0.457	-0.577	-3.842	3.1	10.4	9.6
H26	-0.927	1.685	-4.712	9.1	-9.8	12.4
H27	-0.347	3.706	-3.342	9.3	-45.2	-10.0
H28	0.727	3.383	-1.090	-11.9	-7.0	-22.3
H29	1.084	1.102	-0.222	-24.6	6.6	-38.5

CC#CC(=O)CCC(=O)O

Energy above the relaxed shape: 87.2 kcal/mol

atom	x (Å)	y (Å)	z (Å)	Fx (kcal/mol/Å)	Fy (kcal/mol/Å)	Fz (kcal/mol/Å)
C1	3.260	-1.597	-2.048	32.0	90.5	-22.6
C2	2.089	-1.043	-1.610	-262.5	117.0	132.4
C3	0.973	-0.510	-1.016	220.0	-108.2	-127.5
C4	-0.227	0.103	-0.677	-59.5	1.6	7.6
O5	-1.307	-0.070	-1.265	36.7	10.3	14.2
C6	-0.120	0.865	0.624	177.1	-23.5	-17.0
C7	-1.339	1.226	1.134	-167.6	111.2	59.5
C8	-2.353	0.146	1.621	154.2	20.2	-52.3
O9	-1.973	-0.972	1.769	-9.7	-44.2	18.4
O10	-3.507	0.609	1.715	-105.8	5.0	23.9
H11	3.922	-0.759	-2.262	8.5	0.4	-2.4
H12	3.127	-2.079	-2.902	-11.8	-53.2	-87.1
H13	3.716	-2.165	-1.392	50.0	-67.4	78.7
H14	0.705	1.879	0.398	-57.3	-70.0	18.5
H15	0.523	0.066	1.359	-38.5	54.0	-41.1
H16	-2.033	1.833	0.349	43.1	-27.3	35.8
H17	-1.274	1.974	2.041	0.8	-29.8	-37.6
H18	-4.018	-0.180	1.988	-9.7	13.5	-1.3

O=C(OCB(O)O)OCC(F)F

Energy above the relaxed shape: 4.3 kcal/mol

atom	x (Å)	y (Å)	z (Å)	Fx (kcal/mol/Å)	Fy (kcal/mol/Å)	Fz (kcal/mol/Å)
O1	-1.359	0.626	-0.018	-14.2	14.0	2.6
C2	-0.378	0.017	-0.308	12.8	-18.4	-10.8
O3	0.372	-0.685	0.535	5.6	0.8	-11.3
C4	-0.020	-0.641	1.920	-2.4	-0.8	-6.3
B5	0.995	-1.574	2.696	5.4	-15.4	15.2
O6	1.989	-2.269	2.090	-7.9	-0.3	49.5
O7	0.873	-1.775	4.045	-20.5	21.8	-1.2
O8	0.125	-0.130	-1.562	-1.5	7.9	24.8
C9	-0.630	0.553	-2.552	-15.0	-34.1	-21.8
C10	-0.364	2.015	-2.607	-10.9	17.4	49.9
F11	-1.113	2.555	-3.579	2.9	2.4	-14.6
F12	0.947	2.257	-2.811	0.0	1.0	-9.9
H13	-1.062	-0.980	2.010	5.8	1.7	0.4
H14	0.016	0.394	2.257	-0.9	1.0	1.9
H15	1.983	-2.135	1.178	2.3	7.6	-53.4
H16	0.144	-1.223	4.396	17.9	-15.2	-3.0
H17	-1.714	0.341	-2.413	17.7	9.2	-2.5
H18	-0.293	0.102	-3.494	-4.3	4.1	4.6
H19	-0.657	2.506	-1.652	7.2	-4.8	-14.0

CC[C@H](C=O)/C=C/c1ccc(F)cc1

Energy above the relaxed shape: 65.6 kcal/mol

atom	x (Å)	y (Å)	z (Å)	Fx (kcal/mol/Å)	Fy (kcal/mol/Å)	Fz (kcal/mol/Å)
C1	-0.146	2.215	-2.607	0.0	0.1	-0.3
C2	-1.171	1.107	-2.802	0.5	-0.2	-0.5
C3	-0.709	-0.218	-2.207	1.1	0.2	0.0
C4	-1.665	-1.350	-2.529	-0.9	-0.4	0.0
O5	-2.733	-1.210	-3.071	0.5	0.1	0.0
C6	-0.561	-0.165	-0.713	-0.4	0.5	1.6
C7	0.530	-0.563	-0.049	-12.9	1.8	2.5
C8	0.712	-0.557	1.407	141.9	-18.2	-74.6
C9	2.000	-0.704	1.929	36.2	-4.7	-14.5
C10	2.233	-0.694	3.299	3.8	-0.7	-1.6
C11	1.152	-0.541	4.146	11.0	-0.2	36.8
F12	1.360	-0.536	5.473	5.1	-0.7	2.0
C13	-0.141	-0.403	3.673	58.0	-2.3	157.0
C14	-0.051	-0.441	2.414	-319.6	31.6	-129.3
H15	0.041	2.398	-1.550	0.1	0.0	0.2
H16	-0.489	3.146	-3.054	0.0	-0.1	0.0
H17	0.806	1.951	-3.071	-0.3	0.0	0.1
H18	-1.377	0.960	-3.863	0.1	0.0	0.4
H19	-2.123	1.382	-2.346	-0.2	0.1	0.2
H20	0.260	-0.509	-2.632	-0.2	0.1	-0.2
H21	-1.322	-2.349	-2.206	0.2	-0.1	0.0
H22	-1.422	0.217	-0.173	0.2	-0.9	1.5
H23	1.385	-0.904	-0.624	0.8	-0.2	2.7
H24	2.835	-0.822	1.251	4.6	-0.6	1.4
H25	3.225	-0.805	3.708	-0.5	0.1	-0.1
H26	-0.958	-0.301	4.371	-4.7	0.3	-12.2
H27	-1.365	-0.329	1.931	75.4	-5.8	26.7